Computed reaction thermochemistry (gas phase, 298.15 K, machine-learned potential, ±0.7 kcal/mol)

{"reaction": "CN(CC#N)C(=O)CC(N)=O + ClCl = CN(C(=O)CC(N)=O)C(Cl)C#N + Cl", "heat_of_reaction_kcal_per_mol": -25.5, "delta_g_kcal_per_mol": -24.7}